## Dissociation curves (computed, gas phase, molecules kept rigid in the shapes that they have in contact, zero with the same shapes far apart, ±0.1 kcal/mol)

### cyanide ([C-]#N) and hydrazine (NN), N···H

{"distance_angstrom": 1.72, "interaction_energy_kcal_per_mol": -11.7}
{"distance_angstrom": 1.92, "interaction_energy_kcal_per_mol": -15.5}
{"distance_angstrom": 2.12, "interaction_energy_kcal_per_mol": -16.5}
{"distance_angstrom": 2.32, "interaction_energy_kcal_per_mol": -15.9}
{"distance_angstrom": 2.52, "interaction_energy_kcal_per_mol": -14.8}
{"distance_angstrom": 2.82, "interaction_energy_kcal_per_mol": -12.7}
{"distance_angstrom": 3.12, "interaction_energy_kcal_per_mol": -10.7}
{"distance_angstrom": 3.62, "interaction_energy_kcal_per_mol": -8.2}
{"distance_angstrom": 4.12, "interaction_energy_kcal_per_mol": -6.4}
{"distance_angstrom": 5.12, "interaction_energy_kcal_per_mol": -4.1}
{"distance_angstrom": 6.12, "interaction_energy_kcal_per_mol": -2.9}
{"distance_angstrom": 8.12, "interaction_energy_kcal_per_mol": -1.7}

### CCC[C@@H]([SiH3])Cl and acetonitrile (CC#N), Cl···C

{"distance_angstrom": 3.11, "interaction_energy_kcal_per_mol": -3.0}
{"distance_angstrom": 3.31, "interaction_energy_kcal_per_mol": -4.6}
{"distance_angstrom": 3.51, "interaction_energy_kcal_per_mol": -5.0}
{"distance_angstrom": 3.71, "interaction_energy_kcal_per_mol": -4.8}
{"distance_angstrom": 3.91, "interaction_energy_kcal_per_mol": -4.3}
{"distance_angstrom": 4.21, "interaction_energy_kcal_per_mol": -3.5}
{"distance_angstrom": 4.51, "interaction_energy_kcal_per_mol": -2.8}
{"distance_angstrom": 5.01, "interaction_energy_kcal_per_mol": -1.9}
{"distance_angstrom": 5.51, "interaction_energy_kcal_per_mol": -1.3}
{"distance_angstrom": 6.51, "interaction_energy_kcal_per_mol": -0.7}
{"distance_angstrom": 7.51, "interaction_energy_kcal_per_mol": -0.4}
{"distance_angstrom": 9.51, "interaction_energy_kcal_per_mol": -0.2}